## Computed reaction energies (gas phase, 298.15 K, from a machine-learned potential, ±0.02 eV)

| reaction | ΔH (eV) |
| --- | --- |
| CC=C=CCN + bromine, BrBr = CC(Br)C(Br)=CCN | -1.678 |
| CC=C=CCN + 1,3-butadiene, C=CC=C = CC1CC=CCC1=CCN | -2.136 |
| CC=C=CCN + hydrogen bromide, Br = CC=C(Br)CCN | -1.268 |
| CC=C=CCN + bromine, BrBr = CC=C(Br)C(Br)CN | -1.773 |
| CC=C=CCN + methane, C = C=C=CCN + ethane, CC | 0.185 |
| CC=C=CCN + chlorine, ClCl = NCC=C=CCCl + hydrogen chloride, Cl | -1.203 |
| CC=C=CCN + hydrogen, [H][H] = CCC=CCN | -1.683 |
| CC=C=CCN + water, O = CC=CC(O)CN | -1.008 |